Conformers, computed (gas phase, atoms numbered as in the SMILES, hydrogens last, ±0.4 kJ/mol):

**CSc1cccc(CN)c1**

| conformer | shape | energy above the lowest (kJ/mol) |
| --- | --- | --- |
| 1 | C1-S2-C3-C4 -1°; C6-C7-C8-N9 -87°; C7-C8-N9-H19 57° | 0.0 |
| 2 | C1-S2-C3-C4 -56°; C6-C7-C8-N9 -90°; C7-C8-N9-H19 58° | 4.2 |
| 3 | C1-S2-C3-C4 -52°; C6-C7-C8-N9 90°; C7-C8-N9-H19 -58° | 4.4 |
| 4 | C1-S2-C3-C4 -124°; C6-C7-C8-N9 -87°; C7-C8-N9-H19 58° | 4.4 |
| 5 | C1-S2-C3-C4 -128°; C6-C7-C8-N9 90°; C7-C8-N9-H19 -58° | 4.5 |

**CSc1cccc(S(C)(=O)=O)c1**

| conformer | shape | energy above the lowest (kJ/mol) |
| --- | --- | --- |
| 1 | C1-S2-C3-C4 -179°; C6-C7-S8-C9 -87° | 0.0 |
| 2 | C1-S2-C3-C4 2°; C6-C7-S8-C9 88° | 2.6 |
| 3 | C1-S2-C3-C4 64°; C6-C7-S8-C9 96° | 7.3 |

**CSc1cccc([S@](C)=O)c1**

| conformer | shape | energy above the lowest (kJ/mol) |
| --- | --- | --- |
| 1 | C1-S2-C3-C4 -177°; C6-C7-S8-C9 -78° | 0.0 |
| 2 | C1-S2-C3-C4 0°; C6-C7-S8-C9 101° | 3.7 |
| 3 | C1-S2-C3-C4 54°; C6-C7-S8-C9 105° | 7.3 |

**C[Si](C)(C)c1cccc(-c2ccccc2)c1**

| conformer | shape | energy above the lowest (kJ/mol) |
| --- | --- | --- |
| 1 | C1-Si2-C5-C6 3°; C8-C9-C10-C11 40° | 0.0 |
| 2 | C1-Si2-C5-C6 -58°; C8-C9-C10-C11 -141° | 0.1 |

**C[Si](C)(C)c1cccc(C=O)c1**

| conformer | shape | energy above the lowest (kJ/mol) |
| --- | --- | --- |
| 1 | C1-Si2-C5-C6 -180°; C8-C9-C10-O11 0° | 0.0 |
| 2 | C1-Si2-C5-C6 0°; C8-C9-C10-O11 0° | 0.1 |

**C[Si](C)(C)c1cccc(CN)c1**

| conformer | shape | energy above the lowest (kJ/mol) |
| --- | --- | --- |
| 1 | C1-Si2-C5-C6 0°; C8-C9-C10-N11 -89°; C9-C10-N11-H27 -58° | 0.0 |
| 2 | C1-Si2-C5-C6 2°; C8-C9-C10-N11 -140°; C9-C10-N11-H27 65° | 0.1 |
| 3 | C1-Si2-C5-C6 -2°; C8-C9-C10-N11 -46°; C9-C10-N11-H27 178° | 0.2 |
| 4 | C1-Si2-C5-C6 156°; C8-C9-C10-N11 -43°; C9-C10-N11-H27 177° | 0.7 |